# Conformers of C#C[C@H]([C@H]1COCSC1)[C@H]1CC[C@H]2CCN[C@]2(OC(F)(F)F)C1 (computed, isolated molecules, atoms numbered as in the SMILES, hydrogens last, ±0.4 kJ/mol)

| conformer | shape | relative energy (kJ/mol) |
| --- | --- | --- |
| 1 | C2-C3-C4-C5 62°; C2-C3-C10-C11 -59°; N16-C17-O18-C19 -76°; C17-O18-C19-F20 30° | 0.00 |
| 2 | C2-C3-C4-C5 59°; C2-C3-C10-C11 -60°; N16-C17-O18-C19 -36°; C17-O18-C19-F20 -43° | 8.10 |
| 3 | C2-C3-C4-C5 62°; C2-C3-C10-C11 -60°; N16-C17-O18-C19 50°; C17-O18-C19-F20 -46° | 16.23 |
| 4 | C2-C3-C4-C5 151°; C2-C3-C10-C11 180°; N16-C17-O18-C19 -79°; C17-O18-C19-F20 156° | 17.60 |
| 5 | C2-C3-C4-C5 -33°; C2-C3-C10-C11 72°; N16-C17-O18-C19 -35°; C17-O18-C19-F20 -163° | 19.05 |